Calculated bonds broken and formed (isolated molecules, 298.15 K, bond dissociation enthalpies in kJ/mol, from a machine-learned potential, ±2 kJ/mol)

SCCCCCCc1ccccc1 + chloromethane (CCl) -> CCCCCCc1ccccc1 + SCCl; broken C-C in SCCCCCCc1ccccc1 348.2, C-Cl in chloromethane (CCl) 349.7; formed C-C in CCCCCCc1ccccc1 374.1, C-Cl in SCCl 318.0; ΔH 697.9 - 692.1 = 5.8 kJ/mol

CC(F)C1CC1 + hydrogen chloride (Cl) -> FC(CCl)C1CC1 + hydrogen ([H][H]); broken C-H in CC(F)C1CC1 432.8, Cl-H in hydrogen chloride (Cl) 431.1; formed C-Cl in FC(CCl)C1CC1 353.6, H-H in hydrogen ([H][H]) 435.4; ΔH 863.9 - 789.0 = 74.9 kJ/mol

C=CC(=O)CCC(=O)C#CC + ammonia (N) -> CC#CC(=O)CCN + acrolein (C=CC=O); broken C-C in C=CC(=O)CCC(=O)C#CC 354.5, N-H in ammonia (N) 448.6; formed C-N in CC#CC(=O)CCN 362.9, C-H in acrolein (C=CC=O) 379.0; ΔH 803.1 - 741.9 = 61.2 kJ/mol